**Bond dissociation enthalpy by substituent (computed, gas phase, 298.15 K, ±0.5 kcal/mol)**

| substituent | molecule | product | bond dissociation enthalpy (kcal/mol) |
| --- | --- | --- | --- |
| allyl | C=CCNC(=O)Nc1ccc(F)cc1 | C=CCN[C]=O + [NH]c1ccc(F)cc1 | 80.1 |
| propargyl | C#CCNC(=O)Nc1ccc(F)cc1 | C#CCN[C]=O + [NH]c1ccc(F)cc1 | 80.1 |
| H | NC(=O)Nc1ccc(F)cc1 | N[C]=O + [NH]c1ccc(F)cc1 | 80.1 |
| trimethylsilyl | C[Si](C)(C)NC(=O)Nc1ccc(F)cc1 | C[Si](C)(C)N[C]=O + [NH]c1ccc(F)cc1 | 80.8 |
| vinyl | C=CNC(=O)Nc1ccc(F)cc1 | C=CN[C]=O + [NH]c1ccc(F)cc1 | 81.0 |
| cyanomethyl | N#CCNC(=O)Nc1ccc(F)cc1 | N#CCN[C]=O + [NH]c1ccc(F)cc1 | 81.8 |

| substituent | molecule | product | bond dissociation enthalpy (kcal/mol) |
| --- | --- | --- | --- |
| 4-chlorophenyl | Clc1ccc(CC#CC2CCC2)cc1 | [CH2]c1ccc(Cl)cc1 + [C]#CC1CCC1 | 111.3 |
| carboxy | O=C(O)CC#CC1CCC1 | [CH2]C(=O)O + [C]#CC1CCC1 | 118.3 |
| nitro | O=[N+]([O-])CC#CC1CCC1 | [CH2][N+](=O)[O-] + [C]#CC1CCC1 | 120.7 |
| cyclopropyl | C(#CC1CCC1)CC1CC1 | [C]#CC1CCC1 + [CH2]C1CC1 | 121.5 |
| allyl | C=CCCC#CC1CCC1 | [CH2]CC=C + [C]#CC1CCC1 | 124.4 |
| methoxymethyl | COCCC#CC1CCC1 | [CH2]COC + [C]#CC1CCC1 | 125.0 |
| H | propynylcyclobutane (CC#CC1CCC1) | [CH3] + [C]#CC1CCC1 | 125.0 |

| substituent | molecule | product | bond dissociation enthalpy (kcal/mol) |
| --- | --- | --- | --- |
| isopropyl | CC(=O)c1cccc(C(C)C)n1 | CC(=O)c1[c]ccc(C(C)C)n1 + [H] | 115.3 |
| vinyl | C=Cc1cccc(C(C)=O)n1 | C=Cc1cc[c]c(C(C)=O)n1 + [H] | 115.4 |
| formyl | CC(=O)c1cccc(C=O)n1 | CC(=O)c1[c]ccc(C=O)n1 + [H] | 115.4 |
| phenyl | CC(=O)c1cccc(-c2ccccc2)n1 | CC(=O)c1[c]ccc(-c2ccccc2)n1 + [H] | 115.4 |
| cyclopropyl | CC(=O)c1cccc(C2CC2)n1 | CC(=O)c1[c]ccc(C2CC2)n1 + [H] | 115.5 |
| methylsulfonyl | CC(=O)c1cccc(S(C)(=O)=O)n1 | CC(=O)c1[c]ccc(S(C)(=O)=O)n1 + [H] | 115.7 |
| trifluoromethyl | CC(=O)c1cccc(C(F)(F)F)n1 | CC(=O)c1[c]ccc(C(F)(F)F)n1 + [H] | 115.7 |
| methylthio | CSc1cccc(C(C)=O)n1 | CSc1cc[c]c(C(C)=O)n1 + [H] | 115.8 |
| acetoxy | CC(=O)Oc1cccc(C(C)=O)n1 | CC(=O)Oc1cc[c]c(C(C)=O)n1 + [H] | 115.9 |
| acetamido | CC(=O)Nc1cccc(C(C)=O)n1 | CC(=O)Nc1cc[c]c(C(C)=O)n1 + [H] | 116.0 |
| hydroxy | CC(=O)c1cccc(O)n1 | CC(=O)c1[c]ccc(O)n1 + [H] | 116.4 |
| fluoro | CC(=O)c1cccc(F)n1 | CC(=O)c1[c]ccc(F)n1 + [H] | 116.5 |